Geometry, computed (isolated molecules, Å, at the energy minimum)

22
C6H11O4P
H 0.85 1.60 -2.84
O -0.74 -1.17 0.85
H 1.04 0.98 -1.19
C 0.92 0.70 -2.23
H -1.29 -2.22 -1.25
H 0.35 -2.41 -1.88
C 0.28 -1.39 -0.06
O 1.44 -1.29 0.21
H -2.75 0.16 -1.47
O -0.18 -0.86 2.13
C -1.81 0.70 -1.55
H 1.79 0.13 -2.56
H 0.82 1.73 3.76
C 0.25 0.45 2.18
H 0.45 0.06 4.28
H -2.00 1.63 -2.09
H 1.95 0.40 3.41
H -1.44 0.94 -0.55
C -0.33 -1.73 -1.38
C 0.90 0.67 3.51
O 0.12 1.23 1.28
P -0.61 -0.28 -2.53

Structure: CC(=O)OOC(=O)CP(C)C